## Geometry and vibrations, computed (gas phase, Å, at the energy minimum)

### O=C(CCF)[C@H](O)CCO, C6H11FO3

Frequencies (harmonic, cm-1): 30, 68, 79, 118, 129, 190, 233, 256, 261, 329, 385, 421, 457, 492, 533, 601, 720, 770, 852, 906, 921, 989, 1007, 1052, 1059, 1090, 1103, 1143, 1164, 1207, 1246, 1258, 1283, 1291, 1321, 1354, 1395, 1399, 1428, 1454, 1456, 1458, 1475, 1515, 1527, 1769, 2975, 3031, 3055, 3060, 3078, 3087, 3106, 3110, 3140, 3700, 3862
Zero-point energy: 457.0 kJ/mol
Entropy at 298.15 K (vibrations below 60 cm^-1 counted as 60): 437.5 J/(mol K)
Rotational constants (GHz): 2.084, 0.796, 0.702

21
C6H11FO3
O 1.2764 1.5010 0.0833
C 0.3056 0.8044 0.2887
C -1.0592 1.1456 -0.2607
C -1.2731 2.6333 -0.3654
F -1.3938 3.1649 0.9134
C 0.4418 -0.4202 1.1773
O 1.7764 -0.5713 1.5782
C -0.0582 -1.7166 0.5417
C 0.7367 -2.1224 -0.6772
O 0.4691 -1.1732 -1.7082
H -1.1166 0.6885 -1.2503
H -1.8427 0.6987 0.3519
H -0.4263 3.1175 -0.8458
H -2.1916 2.8611 -0.9026
H -0.1914 -0.2079 2.0505
H 2.2354 0.2143 1.2481
H -1.1137 -1.6255 0.2798
H 0.0265 -2.5011 1.2940
H 1.7987 -2.1319 -0.4298
H 0.4400 -3.1232 -0.9983
H 1.1600 -1.2359 -2.3686

### O=C(CCF)[C@H](O)CF, C5H8F2O2

Frequencies (harmonic, cm-1): 35, 50, 102, 129, 177, 230, 312, 319, 368, 432, 467, 523, 593, 682, 795, 872, 980, 1021, 1049, 1071, 1088, 1120, 1132, 1182, 1231, 1255, 1286, 1304, 1334, 1400, 1416, 1432, 1445, 1457, 1515, 1523, 1769, 3022, 3053, 3072, 3080, 3116, 3141, 3141, 3699
Zero-point energy: 349.4 kJ/mol
Entropy at 298.15 K (vibrations below 60 cm^-1 counted as 60): 408.7 J/(mol K)
Rotational constants (GHz): 2.361, 1.003, 0.787

17
C5H8F2O2
O -1.2759 1.2023 0.4329
C -0.4147 0.4411 0.0476
C 0.9393 0.3519 0.7085
C 1.3289 1.6442 1.3794
F 1.5781 2.5983 0.4027
C -0.7191 -0.4678 -1.1332
O -1.9936 -0.1938 -1.6388
C -0.6971 -1.9403 -0.7439
F 0.5886 -2.3342 -0.4052
H 0.8881 -0.4501 1.4498
H 1.6944 0.0512 -0.0159
H 0.5276 2.0193 2.0116
H 2.2402 1.5216 1.9612
H 0.0474 -0.2955 -1.8967
H -2.3526 0.5077 -1.0765
H -1.3507 -2.1224 0.1086
H -1.0288 -2.5336 -1.5921

### O=C(CCF)C(O)O, C4H7FO3

Frequencies (harmonic, cm-1): 58, 61, 109, 136, 249, 258, 322, 338, 409, 465, 548, 590, 722, 804, 878, 1028, 1054, 1086, 1092, 1130, 1163, 1211, 1247, 1316, 1322, 1359, 1396, 1438, 1472, 1507, 1528, 1778, 3038, 3052, 3083, 3098, 3141, 3719, 3836
Zero-point energy: 305.3 kJ/mol
Entropy at 298.15 K (vibrations below 60 cm^-1 counted as 60): 393.4 J/(mol K)
Rotational constants (GHz): 4.671, 0.982, 0.857

15
C4H7FO3
O -0.7737 1.1788 0.8725
C -0.3176 0.1739 0.3736
C 0.1517 0.0959 -1.0466
C -0.0035 1.4128 -1.7683
F 0.4284 1.2549 -3.0766
C -0.1726 -1.0817 1.2394
O 1.2198 -1.2957 1.3031
O -0.7492 -0.8887 2.4775
H -0.4141 -0.6876 -1.5567
H 1.1928 -0.2298 -1.0426
H -1.0419 1.7352 -1.7923
H 0.5975 2.1920 -1.3053
H -0.6656 -1.9378 0.7705
H 1.3702 -1.9899 1.9494
H -0.8223 0.0677 2.6022

### O=C(CCF)[C@H](O)OC(F)(F)F, C5H6F4O3

Frequencies (harmonic, cm-1): 11, 34, 48, 73, 101, 159, 191, 236, 305, 338, 395, 429, 450, 489, 530, 587, 629, 660, 667, 760, 847, 881, 923, 964, 1038, 1065, 1098, 1157, 1179, 1203, 1248, 1268, 1279, 1306, 1328, 1385, 1405, 1418, 1475, 1482, 1524, 1791, 3074, 3078, 3098, 3133, 3144, 3712
Zero-point energy: 320.6 kJ/mol
Entropy at 298.15 K (vibrations below 60 cm^-1 counted as 60): 459.0 J/(mol K)
Rotational constants (GHz): 1.441, 0.556, 0.490

18
C5H6F4O3
O -1.1804 -1.8963 -0.4266
C -0.6674 -0.8171 -0.2502
C -1.3538 0.4819 -0.5800
C -1.4093 0.6528 -2.0836
F -0.1097 0.7031 -2.5727
C 0.7504 -0.7615 0.3240
O 1.3056 -2.0017 0.4065
O 0.5452 -0.1688 1.6262
C 1.5378 0.6287 2.0584
F 2.7293 0.0423 2.0089
F 1.6275 1.7487 1.3262
F 1.2791 0.9724 3.3050
H -0.8325 1.3234 -0.1283
H -2.3706 0.4393 -0.1905
H -1.9089 -0.1907 -2.5561
H -1.9046 1.5818 -2.3560
H 1.3860 -0.1021 -0.2667
H 0.5764 -2.6361 0.3556

### O=C(CCF)[C@H](O)c1ccco1, C8H9FO3

Frequencies (harmonic, cm-1): 29, 37, 59, 85, 112, 202, 215, 267, 337, 358, 425, 456, 510, 538, 609, 658, 695, 746, 760, 830, 842, 885, 898, 907, 959, 992, 1022, 1057, 1086, 1098, 1131, 1155, 1188, 1224, 1234, 1251, 1276, 1291, 1357, 1402, 1423, 1430, 1440, 1449, 1515, 1548, 1642, 1776, 2996, 3047, 3079, 3112, 3140, 3263, 3280, 3296, 3696
Zero-point energy: 426.6 kJ/mol
Entropy at 298.15 K (vibrations below 60 cm^-1 counted as 60): 447.6 J/(mol K)
Rotational constants (GHz): 1.642, 0.570, 0.470

21
C8H9FO3
O 2.3180 0.4334 -0.7203
C 1.1594 0.0844 -0.7221
C 0.7448 -1.3652 -0.6512
C 1.7738 -2.2772 -1.2687
F 1.7919 -2.0668 -2.6408
C 0.0642 1.1511 -0.7704
O 0.6420 2.4210 -0.7615
C -0.8656 1.0018 0.3913
C -0.9239 1.6134 1.5986
C -2.0318 1.0191 2.2876
C -2.5519 0.0964 1.4451
O -1.8523 0.0699 0.2746
H -0.2282 -1.5058 -1.1198
H 0.6217 -1.6115 0.4074
H 1.5231 -3.3221 -1.0984
H 2.7696 -2.0630 -0.8874
H -0.5044 0.9797 -1.6936
H 1.5980 2.2695 -0.7875
H -0.2729 2.3991 1.9351
H -2.3952 1.2564 3.2712
H -3.3801 -0.5836 1.5108